**Computed conformers (isolated molecules, atoms numbered as in the SMILES, hydrogens last, ±0.1 kcal/mol)**

**CC(C)[C@H]1CCO[C@](Br)(C(C)C)C[C@@H](C(=O)c2cnc[nH]2)C1**

| conformer | shape | relative energy (kcal/mol) |
| --- | --- | --- |
| 1 | C1-C2-C4-C5 167°; O7-C8-C10-C11 -175°; C13-C14-C15-O16 69°; C14-C15-C17-C18 -2° | 0.00 |
| 2 | C1-C2-C4-C5 168°; O7-C8-C10-C11 -54°; C13-C14-C15-O16 28°; C14-C15-C17-C18 6° | 0.93 |
| 3 | C1-C2-C4-C5 -59°; O7-C8-C10-C11 52°; C13-C14-C15-O16 -124°; C14-C15-C17-C18 -2° | 2.07 |
| 4 | C1-C2-C4-C5 167°; O7-C8-C10-C11 -53°; C13-C14-C15-O16 -121°; C14-C15-C17-C18 -2° | 2.46 |
| 5 | C1-C2-C4-C5 71°; O7-C8-C10-C11 -54°; C13-C14-C15-O16 -122°; C14-C15-C17-C18 -2° | 3.28 |

**CC(C)[C@H]1CCO[C@@](Br)(C(C)C)C[C@@H](C(=O)c2cnc[nH]2)C1**

| conformer | shape | relative energy (kcal/mol) |
| --- | --- | --- |
| 1 | C1-C2-C4-C5 66°; O7-C8-C10-C11 -178°; C13-C14-C15-O16 108°; C14-C15-C17-C18 -3° | 0.00 |
| 2 | C1-C2-C4-C5 60°; O7-C8-C10-C11 -52°; C13-C14-C15-O16 90°; C14-C15-C17-C18 -3° | 4.34 |
| 3 | C1-C2-C4-C5 -67°; O7-C8-C10-C11 52°; C13-C14-C15-O16 -40°; C14-C15-C17-C18 -12° | 5.75 |
| 4 | C1-C2-C4-C5 -60°; O7-C8-C10-C11 53°; C13-C14-C15-O16 11°; C14-C15-C17-C18 6° | 6.41 |

**CC(C)[C@H]1CCOCO1**

| conformer | shape | relative energy (kcal/mol) |
| --- | --- | --- |
| 1 | C1-C2-C4-C5 58°; C2 on C4 equatorial | 0.00 |
| 2 | C1-C2-C4-C5 -63°; C2 on C4 equatorial | 0.46 |
| 3 | C1-C2-C4-C5 57° | 4.94 |
| 4 | C1-C2-C4-C5 168° | 5.68 |
| 5 | C1-C2-C4-C5 -58° | 6.40 |

**CC(C)[C@H]1CCSC[C@@H]1C#C[C@@H]1CCCNC1**

| conformer | shape | relative energy (kcal/mol) |
| --- | --- | --- |
| 1 | C1-C2-C4-C5 -63°; C2 on C4 equatorial; C10 on C9 equatorial; C11 on C12 equatorial | 0.00 |
| 2 | C1-C2-C4-C5 149°; C2 on C4 equatorial; C10 on C9 equatorial; C11 on C12 equatorial | 1.58 |
| 3 | C1-C2-C4-C5 176°; C2 on C4 axial; C10 on C9 axial; C11 on C12 equatorial | 1.92 |
| 4 | C1-C2-C4-C5 60°; C2 on C4 equatorial; C10 on C9 equatorial; C11 on C12 equatorial | 4.29 |
| 5 | C1-C2-C4-C5 57° | 4.74 |

**CC(C)[C@H]1CCSCN1**

| conformer | shape | relative energy (kcal/mol) |
| --- | --- | --- |
| 1 | C1-C2-C4-C5 -70°; C2 on C4 equatorial | 0.00 |
| 2 | C1-C2-C4-C5 -57°; C2 on C4 equatorial | 2.53 |
| 3 | C1-C2-C4-C5 57°; C2 on C4 equatorial | 2.85 |
| 4 | C1-C2-C4-C5 176° | 7.19 |
| 5 | C1-C2-C4-C5 178° | 7.26 |

**CC(C)[C@H]1CCc2c(/C=N/O)nc(Cl)c(C[C@@H]3CCCN3)c2C1**

| conformer | shape | relative energy (kcal/mol) |
| --- | --- | --- |
| 1 | C1-C2-C4-C5 178°; C7-C8-C9-N10 -12°; C9-N10-O11-H37 179°; C13-C15-C16-C17 80°; C15-C16-C17-C18 178° | 0.00 |
| 2 | C1-C2-C4-C5 -175°; C7-C8-C9-N10 -13°; C9-N10-O11-H37 179°; C13-C15-C16-C17 -95°; C15-C16-C17-C18 -179° | 1.68 |
| 3 | C1-C2-C4-C5 -51°; C7-C8-C9-N10 -13°; C9-N10-O11-H37 179°; C13-C15-C16-C17 -91°; C15-C16-C17-C18 64° | 1.69 |
| 4 | C1-C2-C4-C5 63°; C7-C8-C9-N10 -12°; C9-N10-O11-H37 180°; C13-C15-C16-C17 -91°; C15-C16-C17-C18 51° | 1.72 |
| 5 | C1-C2-C4-C5 74°; C7-C8-C9-N10 -12°; C9-N10-O11-H37 179°; C13-C15-C16-C17 -95°; C15-C16-C17-C18 -179° | 1.90 |